# Calculated deprotonation enthalpies (gas phase, 298.15 K, ±1.9 kJ/mol)

## OC(CF)CCl

ion formed    atom  deprotonation enthalpy (kJ/mol)
[O-]C(CF)CCl  O     1508.9

## C#CNC(=S)NN

ion formed       atom  deprotonation enthalpy (kJ/mol)
C#C[N-]C(=S)NN   N     1388.4
C#CNC(=S)[N-]N   N     1415.9
C#CNC(=S)N[NH-]  N     1490.3
[C-]#CNC(=S)NN   C     1499.8

## OCCPCCO

ion formed  atom  deprotonation enthalpy (kJ/mol)
[O-]CCPCCO  O     1475.9

## CC1CC(S)CCC1=O

ion formed          atom  deprotonation enthalpy (kJ/mol)
CC1CC([S-])CCC1=O   S     1436.3
C[C-]1CC(S)CCC1=O   C     1511.9
CC1CC(S)C[CH-]C1=O  C     1517.1

## OCc1cocc1Cl

ion formed      atom  deprotonation enthalpy (kJ/mol)
[O-]Cc1cocc1Cl  O     1537.4

## C=CC1CNCOC1

ion formed      atom  deprotonation enthalpy (kJ/mol)
C=CC1C[N-]COC1  N     1595.3

## Cc1c[nH]c(C=O)n1

ion formed        atom  deprotonation enthalpy (kJ/mol)
Cc1c[n-]c(C=O)n1  N     1422.9